Distorted molecules, calculated positions (Å) and forces (eV/Å, ±0.009). Atoms in the order of the SMILES, hydrogens last

**C[S@@](=O)/C=C/c1cccc(CF)c1**

Energy above the relaxed shape: 1.438 eV

24
positions, forces
C 0.106 3.343 -2.800 1.318 4.640 1.683
S -0.232 3.691 -1.012 -1.259 -2.272 -0.002
O -1.723 3.721 -0.824 0.870 0.710 -0.359
C 0.140 1.939 -0.506 3.745 2.818 -1.890
C -0.785 1.226 0.026 -2.750 -1.792 1.309
C -0.652 -0.136 0.536 1.900 -1.975 0.456
C -1.723 -0.829 1.159 2.234 0.628 -1.575
C -1.572 -2.136 1.576 -2.507 1.448 1.218
C -0.358 -2.682 1.584 0.022 -4.869 1.548
C 0.720 -2.080 1.098 3.527 0.427 -3.091
C 2.007 -2.944 0.915 0.703 5.736 1.407
F 3.058 -2.048 0.404 -1.168 -1.117 0.426
C 0.624 -0.840 0.467 -1.242 1.135 0.701
H -0.539 2.646 -3.101 -2.263 -2.873 -1.204
H -0.103 4.329 -3.291 0.143 -0.901 0.253
H 1.149 3.139 -2.894 0.626 -0.448 -0.168
H 1.212 1.671 -0.715 -1.233 0.047 0.470
H -1.798 1.633 0.104 0.339 0.270 -0.020
H -2.614 -0.307 1.168 -1.969 0.683 0.324
H -2.397 -2.609 2.093 -0.067 -0.198 -0.329
H -0.247 -3.770 1.920 -0.194 1.597 -0.246
H 2.373 -3.182 1.876 0.310 -0.874 0.920
H 1.982 -3.696 0.243 -0.533 -2.474 -1.963
H 1.516 -0.368 0.037 -0.554 -0.344 0.133

**CSc1cc(CN)on1**

Energy above the relaxed shape: 3.478 eV

17
positions, forces
C 2.862 -0.045 2.153 3.398 -0.590 3.755
S 2.019 -1.417 1.543 -2.110 0.263 -1.128
C 0.812 -0.451 0.567 0.452 -11.514 0.588
C -0.243 -1.272 -0.335 3.463 11.358 2.960
C -0.740 -0.060 -0.774 -3.097 -4.864 -4.552
C -1.832 -0.011 -1.899 -1.149 3.302 7.809
N -2.995 0.934 -1.315 -0.050 -2.323 1.564
O -0.149 1.042 -0.506 1.084 1.817 0.490
N 0.969 0.715 0.369 -0.437 6.509 -0.851
H 3.456 0.447 1.389 -0.104 0.214 0.187
H 2.297 0.635 2.809 -0.036 -0.215 -0.737
H 3.645 -0.581 2.977 -1.710 1.512 -2.273
H -0.471 -2.204 -0.373 -1.473 -5.500 -0.197
H -1.517 0.466 -2.683 2.055 2.739 -4.362
H -2.138 -0.936 -2.176 -1.378 -2.668 -0.258
H -3.376 0.392 -0.411 1.174 1.845 -2.514
H -2.639 1.878 -0.989 -0.085 -1.884 -0.480

**CCOCS(C)(=O)=O**

Energy above the relaxed shape: 1.823 eV

18
positions, forces
C -1.138 2.281 -0.731 -3.962 -2.002 -4.667
C 0.000 1.734 -0.110 0.882 -3.670 1.737
O 0.203 0.422 -0.837 0.141 1.764 1.369
C 1.251 -0.270 -0.295 -0.633 -3.382 -1.466
S 0.795 -1.440 1.064 -10.970 8.818 -0.431
C -0.487 -2.442 0.343 0.984 -0.510 -0.828
O 1.829 -2.208 1.358 8.272 -5.770 2.627
O 0.076 -0.553 2.092 2.251 -2.681 -2.511
H -1.385 3.169 -0.358 -1.038 3.754 1.919
H -1.000 2.511 -1.826 0.157 -0.491 0.926
H -2.153 1.650 -0.718 2.474 0.956 0.332
H 0.915 2.313 -0.261 -0.152 -0.047 0.406
H -0.274 1.455 0.979 1.131 0.598 -1.541
H 1.566 -0.990 -1.123 0.253 0.939 1.134
H 2.049 0.265 0.149 0.932 0.874 0.147
H -0.083 -3.063 -0.467 0.175 0.484 -0.004
H -1.283 -1.837 -0.021 -0.563 0.495 -0.104
H -0.810 -3.166 1.055 -0.335 -0.128 0.955